Calculated geometry (gas phase, Å, at the energy minimum)

30
C13H10N4O2S
H 0.4509 0.6993 3.7730
H -1.8360 -1.8947 1.0478
C -0.6499 3.1349 1.7015
C 0.4263 -1.5925 -0.0486
C 0.0873 2.5417 2.7154
S -2.8585 -0.0248 0.5438
H -1.8645 -0.5477 -2.3181
H 3.0298 -2.1993 0.6206
C 2.7146 -0.9661 -2.8852
O -3.2055 0.6209 -0.6779
C -0.1158 1.1928 2.9952
C 2.8865 -1.8365 -0.3906
N 3.8859 -1.2909 -2.4010
C -1.5705 2.3620 1.0020
H 0.4985 -1.9160 0.9820
C 1.5829 -1.5037 -0.8464
H 0.1667 -0.3406 -3.7211
C -0.7913 -1.2449 -0.5875
C 0.2367 -0.6854 -2.6986
H -0.5106 4.1771 1.4538
N -1.9719 -1.3700 0.1921
H 2.7165 -0.6208 -3.9123
N -0.9945 0.4360 2.3378
C -1.6944 1.0340 1.3770
O -3.8439 -0.4510 1.4749
N 3.9736 -1.7378 -1.1106
C -0.8910 -0.7973 -1.9263
H -2.1683 2.7564 0.1950
H 0.8167 3.1047 3.2782
C 1.4939 -1.0398 -2.1659

Structure: O=S(=O)(Nc1ccc2cnncc2c1)c1ccccn1

40
C15H17N3O3S2
C 0.2649 -0.5977 1.1323
O 2.2197 -3.4711 -1.8126
C -1.3245 2.0385 -1.9864
C 0.0864 -1.4394 2.3789
C 1.9417 -2.0335 0.3526
H -2.5233 5.0346 -1.5454
H -0.4199 -0.9312 0.3489
H 1.9914 1.2716 -1.6290
C -0.9259 -0.3184 -2.3756
N -2.2350 3.0493 -1.9066
C -1.7833 4.2457 -1.6074
H -0.4863 -3.1987 1.2693
O 1.6003 -0.6949 0.6509
H 0.8879 -1.1527 3.0691
S 1.2704 -2.5522 -1.2798
C -1.7929 0.7380 -2.2891
H -2.0717 1.0408 3.0691
C 0.5006 3.5401 -1.4549
C 0.2904 -2.8872 1.9669
S -0.1659 1.0999 1.5947
N 1.3447 -1.2257 -2.2461
H -0.5612 0.8163 3.9642
H -2.8514 0.6107 -2.4638
H -1.2756 -1.3090 -2.6208
N 1.6001 -3.0326 1.3117
C 0.0617 2.2352 -1.7745
O -0.1098 -2.8893 -1.1306
H 2.3353 -3.0973 2.0001
C -0.4225 4.5456 -1.3679
H 0.2743 -3.5654 2.8180
C 0.4549 -0.1204 -2.1339
H -2.0532 -1.2457 2.2774
H 3.0171 -2.0419 0.1905
C 0.9394 1.1294 -1.8421
H 1.5516 3.7226 -1.2736
H -1.4498 -1.4290 3.9286
H 2.2984 -0.9942 -2.4839
C -1.1086 0.5381 3.0656
C -1.2385 -0.9849 2.9559
H -0.1322 5.5562 -1.1205

Structure: O=S(=O)(Nc1ccc2ncccc2c1)[C@@H]1NC[C@@H]2CCS[C@H]2O1

40
C15H17N3O3S2
O -1.8370 0.2102 -3.2850
H 3.9722 -3.4380 -0.4370
C -2.2788 0.8901 -0.3517
C 2.0723 -1.9355 -2.2190
H 1.4909 -3.4145 -0.7922
H 2.6301 -0.9966 -2.2638
H -0.3939 3.5239 4.4554
C -1.5208 2.1243 1.5799
C 2.0476 -2.4715 -0.7936
C 2.8751 -3.0490 1.3982
H -0.8227 1.2813 3.4468
H 3.6187 -2.8213 2.1566
H -2.6490 -1.1271 -0.3337
H 2.5407 -2.6316 -2.9122
C -1.7491 3.3419 0.8934
C -1.0452 4.5796 2.6829
H -0.8638 5.5581 3.1110
N -1.5093 4.5608 1.4544
C -2.5230 2.1031 -1.0398
C -2.2525 3.2987 -0.4295
C 1.2379 -1.4993 0.0436
N 0.6997 -1.6832 -2.6791
C -0.0464 -0.9079 -1.7471
O -2.1755 -2.1592 -2.5902
H 0.3396 0.1161 -1.7152
C -1.0152 2.1941 2.8986
S 1.3602 -2.0756 1.7547
H 0.2112 -2.5569 -2.8438
H -2.4303 4.2380 -0.9327
H 2.6301 -4.1077 1.4497
H 3.9005 -1.7316 0.0149
N -2.5967 -0.3513 -0.9817
H -1.5787 -0.0340 1.4399
O -0.0985 -1.4329 -0.4181
S -1.7620 -0.8234 -2.3128
H -2.9193 2.0639 -2.0426
C 3.3325 -2.6640 -0.0139
C -0.7780 3.4227 3.4511
C -1.7833 0.8978 0.9278
H 1.6698 -0.4923 -0.0243

Structure: O=S(=O)(Nc1ccc2ncccc2c1)[C@@H]1NC[C@H]2CCS[C@@H]2O1